## Calculated proton affinities (isolated molecules, 298.15 K, from a machine-learned potential, ±2 kJ/mol)

### FC1CCCC(S)C1

ion formed         atom  proton affinity (kJ/mol)
FC1CCCC([SH2+])C1  S     820.1

### N#CC1CCCC(F)C1

ion formed          atom  proton affinity (kJ/mol)
[NH+]#CC1CCCC(F)C1  N     817.2

### N#CC1CCCC(S)C1

ion formed           atom  proton affinity (kJ/mol)
[NH+]#CC1CCCC(S)C1   N     818.9
N#CC1CCCC([SH2+])C1  S     789.9

### NC1CCCC(Br)C1

ion formed          atom  proton affinity (kJ/mol)
[NH3+]C1CCCC(Br)C1  N     936.7

### NC1CCCC(C=O)C1

ion formed           atom  proton affinity (kJ/mol)
[NH3+]C1CCCC(C=O)C1  N     965.3

### NC1CCCC(CO)C1

ion formed          atom  proton affinity (kJ/mol)
[NH3+]C1CCCC(CO)C1  N     941.8

### NC1CCCC(Cl)C1

ion formed          atom  proton affinity (kJ/mol)
[NH3+]C1CCCC(Cl)C1  N     937.1

### NC1CCCC(N)C1

ion formed         atom  proton affinity (kJ/mol)
NC1CCCC([NH3+])C1  N     941.9